# Conformers of CC(=O)C[C@H]1C=CCC[C@@H]1c1ccccc1, computed (isolated molecules, atoms numbered as in the SMILES, hydrogens last, ±0.004 eV)

conformer: shape | ΔE (eV)
- 1: C1-C2-C4-C5 -168°; C2-C4-C5-C6 70°; C9-C10-C11-C12 -63° | 0.000
- 2: C1-C2-C4-C5 -171°; C2-C4-C5-C6 69°; C9-C10-C11-C12 -64° | 0.000
- 3: C1-C2-C4-C5 136°; C2-C4-C5-C6 147°; C9-C10-C11-C12 -69° | 0.020
- 4: C1-C2-C4-C5 57°; C2-C4-C5-C6 62°; C9-C10-C11-C12 -59° | 0.039
- 5: C1-C2-C4-C5 100°; C2-C4-C5-C6 -61°; C9-C10-C11-C12 125° | 0.042